Conformers of O=C1[C@H](F)CC[C@H]1C1CC1, computed (isolated molecules, atoms numbered as in the SMILES, hydrogens last, machine-learned potential, ±0.1 kcal/mol)

conformer: shape, ΔE (kcal/mol)
1: C6-C7-C8-C9 -87°, 0.00
2: C6-C7-C8-C9 85°, 0.03
3: C6-C7-C8-C9 162°, 0.83